# Bond strengths of CC#CCC(O)CO (calculated, gas phase, 298.15 K, ±1.9 kJ/mol)

| bond | radicals formed | bond dissociation enthalpy (kJ/mol) |
| --- | --- | --- |
| C-C | [CH3] + [C]#CCC(O)CO | 526 |
| C-C | [C]#CC + [CH2]C(O)CO | 527 |
| C-C | [CH2]C#CC + O[CH]CO | 319 |
| C-O | CC#CC[CH]CO + [OH] | 415 |
| C-C | CC#CC[CH]O + [CH2]O | 361 |
| C-O | [CH2]C(O)CC#CC + [OH] | 405 |
| C-H | [CH2]C#CCC(O)CO + [H] | 383 |
| C-H | CC#C[CH]C(O)CO + [H] | 378 |
| C-H | CC#CC[C](O)CO + [H] | 400 |
| O-H | CC#CCC([O])CO + [H] | 450 |
| C-H | CC#CCC(O)[CH]O + [H] | 404 |
| O-H | CC#CCC(O)C[O] + [H] | 447 |